## Tautomers, calculated (isolated molecules, 298.15 K, ±2 kJ/mol)

{"tautomer_a": "CC(=O)c1cccc2cc(O)[nH]c12", "tautomer_b": "C=C(O)c1cccc2c1NC(=O)C2", "delta_h_a_to_b_kj_per_mol": 14.0, "delta_g_a_to_b_kj_per_mol": 14.9}
{"tautomer_a": "CC(=O)c1cccc2cc(O)[nH]c12", "tautomer_b": "CC(=O)C1C=CC=C2CC(=O)N=C21", "delta_h_a_to_b_kj_per_mol": 119.0, "delta_g_a_to_b_kj_per_mol": 115.3}
{"tautomer_a": "CC(=O)c1cccc2cc(O)[nH]c12", "tautomer_b": "CC(=O)c1cccc2c1NC(=O)C2", "delta_h_a_to_b_kj_per_mol": -48.1, "delta_g_a_to_b_kj_per_mol": -48.0}
{"tautomer_a": "CC(=O)c1cccc2cc(O)[nH]c12", "tautomer_b": "C=C(O)C1=C2N=C(O)C=C2C=CC1", "delta_h_a_to_b_kj_per_mol": 123.7, "delta_g_a_to_b_kj_per_mol": 126.3}
{"tautomer_a": "C#Cc1cc(CN)nc(C(C)=O)n1", "tautomer_b": "C#Cc1cc(CN)nc(C(=C)O)n1", "delta_h_a_to_b_kj_per_mol": 17.0, "delta_g_a_to_b_kj_per_mol": 19.9}
{"tautomer_a": "CC(=O)Nc1cc(S)nc(C(C)C)c1", "tautomer_b": "CC(=O)Nc1cc(C(C)C)[nH]c(=S)c1", "delta_h_a_to_b_kj_per_mol": 1.8, "delta_g_a_to_b_kj_per_mol": 3.4}
{"tautomer_a": "CC(=O)Nc1cc(S)nc(C(C)C)c1", "tautomer_b": "CC(O)=NC1=CC(=C(C)C)NC(=S)C1", "delta_h_a_to_b_kj_per_mol": 106.6, "delta_g_a_to_b_kj_per_mol": 104.6}
{"tautomer_a": "CC(=O)Nc1cc(S)nc(C(C)C)c1", "tautomer_b": "CC(=O)NC1=CC(=C(C)C)NC(S)=C1", "delta_h_a_to_b_kj_per_mol": 103.9, "delta_g_a_to_b_kj_per_mol": 98.4}
{"tautomer_a": "O=C(O)CC=CCCO", "tautomer_b": "OCCC=CC=C(O)O", "delta_h_a_to_b_kj_per_mol": 85.2, "delta_g_a_to_b_kj_per_mol": 87.4}
{"tautomer_a": "CC(=O)OCOC(=O)c1cccc(N(C)C)c1", "tautomer_b": "C=C(O)OCOC(=O)c1cccc(N(C)C)c1", "delta_h_a_to_b_kj_per_mol": 103.2, "delta_g_a_to_b_kj_per_mol": 108.4}
{"tautomer_a": "CC(=O)ON1CCC(C(=O)O)C1", "tautomer_b": "CC(=O)ON1CCC(=C(O)O)C1", "delta_h_a_to_b_kj_per_mol": 106.6, "delta_g_a_to_b_kj_per_mol": 101.3}
{"tautomer_a": "CC(=O)ON1CCC(C(=O)O)C1", "tautomer_b": "C=C(O)ON1CCC(=C(O)O)C1", "delta_h_a_to_b_kj_per_mol": 199.5, "delta_g_a_to_b_kj_per_mol": 197.5}
{"tautomer_a": "CC(=O)ON1CCC(C(=O)O)C1", "tautomer_b": "C=C(O)ON1CCC(C(=O)O)C1", "delta_h_a_to_b_kj_per_mol": 94.4, "delta_g_a_to_b_kj_per_mol": 94.3}
{"tautomer_a": "O=NC(CF)CCF", "tautomer_b": "ON=C(CF)CCF", "delta_h_a_to_b_kj_per_mol": -73.4, "delta_g_a_to_b_kj_per_mol": -71.2}
{"tautomer_a": "CC(=O)C1CCN(N(C)C)C(=O)C1", "tautomer_b": "C=C(O)C1C=C(O)N(N(C)C)CC1", "delta_h_a_to_b_kj_per_mol": 121.7, "delta_g_a_to_b_kj_per_mol": 128.7}
{"tautomer_a": "CC(=O)C1CCN(N(C)C)C(=O)C1", "tautomer_b": "C=C(O)C1CCN(N(C)C)C(=O)C1", "delta_h_a_to_b_kj_per_mol": 46.0, "delta_g_a_to_b_kj_per_mol": 50.1}
{"tautomer_a": "CC(=O)C1CCN(N(C)C)C(=O)C1", "tautomer_b": "CC(O)=C1CCN(N(C)C)C(=O)C1", "delta_h_a_to_b_kj_per_mol": 44.9, "delta_g_a_to_b_kj_per_mol": 45.9}
{"tautomer_a": "CC(=O)C1CCN(N(C)C)C(=O)C1", "tautomer_b": "CC(O)=C1C=C(O)N(N(C)C)CC1", "delta_h_a_to_b_kj_per_mol": 100.3, "delta_g_a_to_b_kj_per_mol": 105.3}
{"tautomer_a": "O=C(O)CCOCOc1ccccc1", "tautomer_b": "OC(O)=CCOCOc1ccccc1", "delta_h_a_to_b_kj_per_mol": 93.0, "delta_g_a_to_b_kj_per_mol": 94.5}
{"tautomer_a": "CC(=O)c1ccnc(O)c1", "tautomer_b": "C=C(O)c1ccnc(O)c1", "delta_h_a_to_b_kj_per_mol": 46.6, "delta_g_a_to_b_kj_per_mol": 48.2}
{"tautomer_a": "CC(=O)c1ccnc(O)c1", "tautomer_b": "CC(=O)c1cc[nH]c(=O)c1", "delta_h_a_to_b_kj_per_mol": 1.0, "delta_g_a_to_b_kj_per_mol": 0.4}
{"tautomer_a": "CC(=O)c1ccnc(O)c1", "tautomer_b": "C=C(O)c1cc[nH]c(=O)c1", "delta_h_a_to_b_kj_per_mol": 48.3, "delta_g_a_to_b_kj_per_mol": 49.4}
{"tautomer_a": "CC(=O)OCNC(=O)C(N)Cc1ccccc1", "tautomer_b": "C=C(O)OCNC(O)C(N)=Cc1ccccc1", "delta_h_a_to_b_kj_per_mol": 201.0, "delta_g_a_to_b_kj_per_mol": 209.5}
{"tautomer_a": "CC(=O)OCNC(=O)C(N)Cc1ccccc1", "tautomer_b": "CC(=O)OCNC(O)C(=N)Cc1ccccc1", "delta_h_a_to_b_kj_per_mol": 106.8, "delta_g_a_to_b_kj_per_mol": 108.5}
{"tautomer_a": "CC(=O)OCNC(=O)C(N)Cc1ccccc1", "tautomer_b": "C=C(O)OCN=C(O)C(N)Cc1ccccc1", "delta_h_a_to_b_kj_per_mol": 181.9, "delta_g_a_to_b_kj_per_mol": 185.4}
{"tautomer_a": "CC(=O)OCNC(=O)C(N)Cc1ccccc1", "tautomer_b": "C=C(O)OCNC(=O)C(N)Cc1ccccc1", "delta_h_a_to_b_kj_per_mol": 118.9, "delta_g_a_to_b_kj_per_mol": 124.8}
{"tautomer_a": "C=CC1CCN([N+](=O)[O-])C(=O)C1", "tautomer_b": "C=CC1C=C(O)N([N+](=O)[O-])CC1", "delta_h_a_to_b_kj_per_mol": 52.7, "delta_g_a_to_b_kj_per_mol": 53.5}